Computed conformers (isolated molecules, atoms numbered as in the SMILES, hydrogens last, from a machine-learned potential, ±0.4 kJ/mol)

**F[C@@H]1N[C@@H]1c1cccs1**

conformer,shape,relative energy (kJ/mol)
1,N3-C4-C5-C6 -5°,0.00
2,N3-C4-C5-C6 -109°,5.33
3,N3-C4-C5-C6 -107°,6.78
4,N3-C4-C5-C6 33°,7.28

**F[C@@H]1N[C@H]1c1cccs1**

conformer,shape,relative energy (kJ/mol)
1,N3-C4-C5-C6 -174°,0.00
2,N3-C4-C5-C6 4°,0.89
3,N3-C4-C5-C6 98°,2.33
4,N3-C4-C5-C6 -59°,3.58

**FC[C@@H]1N[C@@H]1Br**

conformer,shape,relative energy (kJ/mol)
1,F1-C2-C3-N4 162°,0.00
2,F1-C2-C3-N4 -80°,3.42
3,F1-C2-C3-N4 6°,7.11
4,F1-C2-C3-N4 24°,17.76

**FC[C@@H]1N[C@H]1Br**

conformer,shape,relative energy (kJ/mol)
1,F1-C2-C3-N4 155°,0.00
2,F1-C2-C3-N4 39°,1.13
3,F1-C2-C3-N4 -76°,6.05
4,F1-C2-C3-N4 159°,8.42

**FC[C@@H]1N[C@@H]1C1CCC1**

conformer,shape,relative energy (kJ/mol)
1,F1-C2-C3-N4 152°; N4-C5-C6-C7 -161°,0.00
2,F1-C2-C3-N4 150°; N4-C5-C6-C7 81°,1.22
3,F1-C2-C3-N4 -88°; N4-C5-C6-C7 97°,2.03
4,F1-C2-C3-N4 153°; N4-C5-C6-C7 -168°,3.72
5,F1-C2-C3-N4 158°; N4-C5-C6-C7 -1°,8.00

**FC[C@@H]1N[C@H]1C1CCC1**

conformer,shape,relative energy (kJ/mol)
1,F1-C2-C3-N4 157°; N4-C5-C6-C7 -86°,0.00
2,F1-C2-C3-N4 155°; N4-C5-C6-C7 41°,0.56
3,F1-C2-C3-N4 157°; N4-C5-C6-C7 148°,1.67
4,F1-C2-C3-N4 -86°; N4-C5-C6-C7 148°,3.23
5,F1-C2-C3-N4 41°; N4-C5-C6-C7 150°,4.57